**Conformers (calculated, isolated molecules, atoms numbered as in the SMILES, hydrogens last, from a machine-learned potential, ±0.1 kcal/mol)**

C#C[C@H]1CO[C@H](CC)C1:

conformer: shape, relative energy (kcal/mol)
1: O5-C6-C7-C8 62°, 0.00
2: O5-C6-C7-C8 175°, 0.21
3: O5-C6-C7-C8 -62°, 0.45
4: O5-C6-C7-C8 62°, 0.76
5: O5-C6-C7-C8 -59°, 1.47

C#C[C@H]1CO[C@@H](CC)C1:

1: O5-C6-C7-C8 -62°, 0.00
2: O5-C6-C7-C8 -177°, 0.15
3: O5-C6-C7-C8 61°, 0.60
4: O5-C6-C7-C8 -59°, 0.65
5: O5-C6-C7-C8 59°, 1.00

C#C[C@H]1CO[C@H](CN)C1:

1: O5-C6-C7-N8 -63°; C6-C7-N8-H17 67°, 0.00
2: O5-C6-C7-N8 57°; C6-C7-N8-H17 -53°, 0.99
3: O5-C6-C7-N8 -58°; C6-C7-N8-H17 -177°, 0.99
4: O5-C6-C7-N8 -61°; C6-C7-N8-H17 53°, 1.10
5: O5-C6-C7-N8 59°; C6-C7-N8-H17 -53°, 1.68

C#C[C@H]1CO[C@H](Cc2ccccc2)C1:

1: O5-C6-C7-C8 -67°; C6-C7-C8-C9 -99°, 0.00
2: O5-C6-C7-C8 -64°; C6-C7-C8-C9 -103°, 1.05
3: O5-C6-C7-C8 171°; C6-C7-C8-C9 -76°, 1.14
4: O5-C6-C7-C8 67°; C6-C7-C8-C9 -82°, 1.45
5: O5-C6-C7-C8 177°; C6-C7-C8-C9 101°, 1.55

C#C[C@H]1CO[C@@H](Cc2ccccc2)C1:

1: O5-C6-C7-C8 64°; C6-C7-C8-C9 -75°, 0.00
2: O5-C6-C7-C8 -175°; C6-C7-C8-C9 -98°, 0.47
3: O5-C6-C7-C8 -174°; C6-C7-C8-C9 -103°, 0.84
4: O5-C6-C7-C8 64°; C6-C7-C8-C9 -79°, 0.91
5: O5-C6-C7-C8 -66°; C6-C7-C8-C9 -97°, 1.17

C#C[C@H]1CO[C@@H](Cl)C1:

1: differs in other angles, 0.00
2: differs in other angles, 0.00